# Computed bond dissociation enthalpy by substituent (isolated molecules, 298.15 K, machine-learned potential, ±1.8 kJ/mol)

| substituent | molecule | product | bond dissociation enthalpy (kJ/mol) |
| --- | --- | --- | --- |
| 4-nitrophenyl | O=[N+]([O-])c1ccc(C[SiH2]Br)cc1 | O=[N+]([O-])c1ccc([CH][SiH2]Br)cc1 + [H] | 371.8 |
| mercapto | SC[SiH2]Br | S[CH][SiH2]Br + [H] | 373.5 |
| trifluoromethoxy | FC(F)(F)OC[SiH2]Br | FC(F)(F)O[CH][SiH2]Br + [H] | 395.7 |
| propargyl | C#CCC[SiH2]Br | C#CC[CH][SiH2]Br + [H] | 410.9 |
| methylsulfonyl | CS(=O)(=O)C[SiH2]Br | CS(=O)(=O)[CH][SiH2]Br + [H] | 420.2 |